# Vibrations, calculated (gas phase, harmonic)

## CC(=O)Oc1cnc(C(=O)O)cn1, C7H6N2O4

Vibrational wavenumbers, cm⁻¹: 35, 54, 77, 94, 98, 158, 200, 288, 311, 402, 419, 433, 527, 535, 589, 598, 644, 698, 701, 733, 776, 822, 869, 921, 949, 976, 1029, 1046, 1072, 1148, 1211, 1230, 1277, 1286, 1318, 1359, 1412, 1426, 1479, 1486, 1511, 1592, 1630, 1834, 1838, 3069, 3144, 3188, 3219, 3221, 3662
Zero-point energy: 350 kJ/mol
Entropy at 298.15 K (vibrations below 60 cm^-1 counted as 60): 450.7 J/(mol K)
Rotational constants (GHz): 2.753, 0.380, 0.348

## CC(=O)Oc1cnc(C(C)C)cn1, C9H12N2O2

Vibrational wavenumbers, cm⁻¹: 25, 40, 60, 71, 93, 134, 195, 225, 245, 264, 275, 347, 411, 428, 445, 468, 570, 577, 597, 649, 658, 755, 809, 862, 916, 917, 935, 947, 951, 979, 1030, 1051, 1072, 1087, 1139, 1184, 1204, 1240, 1254, 1280, 1327, 1338, 1347, 1399, 1410, 1414, 1418, 1480, 1486, 1493, 1499, 1507, 1508, 1525, 1592, 1627, 1826, 3037, 3039, 3041, 3068, 3115, 3118, 3122, 3126, 3144, 3181, 3185, 3196
Zero-point energy: 532 kJ/mol
Entropy at 298.15 K (vibrations below 60 cm^-1 counted as 60): 479.4 J/(mol K)
Rotational constants (GHz): 2.406, 0.375, 0.360

## CC(=O)Oc1cnc(Cl)cn1, C6H5ClN2O2

Vibrational wavenumbers, cm⁻¹: 32, 55, 78, 94, 169, 275, 303, 360, 433, 435, 456, 536, 593, 613, 642, 729, 787, 859, 915, 942, 949, 1028, 1044, 1072, 1165, 1193, 1237, 1276, 1319, 1354, 1411, 1479, 1486, 1488, 1585, 1608, 1832, 3070, 3146, 3188, 3209, 3216
Zero-point energy: 285 kJ/mol
Entropy at 298.15 K (vibrations below 60 cm^-1 counted as 60): 421.4 J/(mol K)
Rotational constants (GHz): 3.659, 0.442, 0.414

## CC(=O)Oc1cnc(N(C)C)cn1, C8H11N3O2

Vibrational wavenumbers, cm⁻¹: 32, 51, 61, 80, 96, 131, 140, 166, 217, 254, 302, 398, 414, 421, 440, 501, 541, 557, 598, 644, 656, 754, 798, 861, 895, 924, 949, 982, 1027, 1045, 1071, 1088, 1131, 1165, 1202, 1222, 1242, 1262, 1288, 1340, 1386, 1409, 1424, 1448, 1478, 1481, 1487, 1494, 1503, 1512, 1526, 1551, 1584, 1635, 1828, 2996, 3007, 3068, 3091, 3110, 3143, 3144, 3170, 3184, 3191, 3211
Zero-point energy: 502 kJ/mol
Entropy at 298.15 K (vibrations below 60 cm^-1 counted as 60): 482.1 J/(mol K)
Rotational constants (GHz): 2.520, 0.380, 0.360

## CC(=O)Oc1cnccn1, C6H6N2O2

Vibrational wavenumbers, cm⁻¹: 34, 66, 95, 117, 249, 332, 417, 428, 522, 564, 595, 627, 707, 768, 834, 875, 935, 952, 989, 1030, 1032, 1072, 1084, 1189, 1211, 1239, 1283, 1323, 1411, 1435, 1480, 1486, 1507, 1590, 1625, 1829, 3069, 3145, 3187, 3189, 3204, 3208
Zero-point energy: 311 kJ/mol
Entropy at 298.15 K (vibrations below 60 cm^-1 counted as 60): 392.8 J/(mol K)
Rotational constants (GHz): 3.810, 0.860, 0.765